Calculated enthalpies of isomers (isolated molecules, 298.15 K)

C10H14BBrO2 (±3 kJ/mol)

{"isomer": "OB(O)CC[C@@H](Br)Cc1ccccc1", "delta_h_relative_to_the_lowest_isomer_listed_kj_per_mol": 0.0}
{"isomer": "OB(O)[C@@H](Br)CCCc1ccccc1", "delta_h_relative_to_the_lowest_isomer_listed_kj_per_mol": 3.0}

C8H14OS2 (±0.9 kJ/mol)

{"isomer": "CO[C@@]12CS[C@@H]1C[C@@H](SC)C2", "delta_h_relative_to_the_lowest_isomer_listed_kj_per_mol": 0.0}
{"isomer": "CO[C@@]12CS[C@@H]1C[C@H](SC)C2", "delta_h_relative_to_the_lowest_isomer_listed_kj_per_mol": 6.1}
{"isomer": "CO[C@@]12CS[C@H]1C[C@H](SC)C2", "delta_h_relative_to_the_lowest_isomer_listed_kj_per_mol": 93.7}
{"isomer": "CO[C@@]12CS[C@H]1C[C@@H](SC)C2", "delta_h_relative_to_the_lowest_isomer_listed_kj_per_mol": 96.6}

C11H11ClO2S (±1 kJ/mol)

{"isomer": "CS(=O)(=O)[C@@H]1[C@@H]2[C@H](c3ccc(Cl)cc3)[C@@H]21", "delta_h_relative_to_the_lowest_isomer_listed_kj_per_mol": 14.3}
{"isomer": "CS(=O)(=O)[C@H]1[C@@H]2[C@@H](c3ccc(Cl)cc3)[C@@H]21", "delta_h_relative_to_the_lowest_isomer_listed_kj_per_mol": 0.0}

C17H27FN2O2S (±1.4 kJ/mol)

{"isomer": "CC(=O)N[C@@H]1S[C@@H]1CO[C@@H]1CC[C@H]2N[C@@H]3CCCC[C@@H]3[C@H](F)[C@@H]21", "delta_h_relative_to_the_lowest_isomer_listed_kj_per_mol": 10.9}
{"isomer": "CC(=O)N[C@@H]1S[C@@H]1CO[C@H]1CC[C@H]2N[C@@H]3CCCC[C@@H]3[C@H](F)[C@@H]12", "delta_h_relative_to_the_lowest_isomer_listed_kj_per_mol": 3.7}
{"isomer": "CC(=O)N[C@@H]1S[C@@H]1CO[C@@H]1CC[C@@H]2N[C@H]3CCCC[C@H]3[C@@H](F)[C@@H]21", "delta_h_relative_to_the_lowest_isomer_listed_kj_per_mol": 0.0}
{"isomer": "CC(=O)N[C@@H]1S[C@@H]1CO[C@@H]1CC[C@H]2N[C@H]3CCCC[C@H]3[C@@H](F)[C@@H]21", "delta_h_relative_to_the_lowest_isomer_listed_kj_per_mol": 16.1}

C6H11NOS (±0.8 kJ/mol)

{"isomer": "CSC/C=C/C(=O)CN", "delta_h_relative_to_the_lowest_isomer_listed_kj_per_mol": 0.0}
{"isomer": "CSC/C=C\\C(=O)CN", "delta_h_relative_to_the_lowest_isomer_listed_kj_per_mol": 4.1}

C15H23NO2S2 (±1.3 kJ/mol)

{"isomer": "CCO[C@@]12SCC[C@@H]1C[C@@H](C(=O)[C@@]13CCN[C@@H]1CC3)S2", "delta_h_relative_to_the_lowest_isomer_listed_kj_per_mol": 4.1}
{"isomer": "CCO[C@@]12SCC[C@@H]1C[C@@H](C(=O)[C@]13CCN[C@H]1CC3)S2", "delta_h_relative_to_the_lowest_isomer_listed_kj_per_mol": 6.1}
{"isomer": "CCO[C@@]12SCC[C@@H]1C[C@H](C(=O)[C@@]13CCN[C@H]1CC3)S2", "delta_h_relative_to_the_lowest_isomer_listed_kj_per_mol": 125.3}
{"isomer": "CCO[C@@]12SCC[C@@H]1C[C@H](C(=O)[C@@]13CCN[C@@H]1CC3)S2", "delta_h_relative_to_the_lowest_isomer_listed_kj_per_mol": 0.0}

C12H11NO2S (±3 kJ/mol)

{"isomer": "CS(=O)(=O)c1ccc(-c2ccncc2)cc1", "delta_h_relative_to_the_lowest_isomer_listed_kj_per_mol": 71.8}
{"isomer": "O=C(O)N(Cc1ccccc1)c1cccs1", "delta_h_relative_to_the_lowest_isomer_listed_kj_per_mol": 0.0}
{"isomer": "O=C(Cc1ccco1)SCc1ccncc1", "delta_h_relative_to_the_lowest_isomer_listed_kj_per_mol": 107.3}
{"isomer": "S=C(Cc1ccncc1)OCc1ccco1", "delta_h_relative_to_the_lowest_isomer_listed_kj_per_mol": 164.2}
{"isomer": "CS(=O)(=O)c1ncccc1-c1ccccc1", "delta_h_relative_to_the_lowest_isomer_listed_kj_per_mol": 87.5}
{"isomer": "CS[C@@H]1C(=O)OC[C@H]1c1ccc(C#N)cc1", "delta_h_relative_to_the_lowest_isomer_listed_kj_per_mol": 40.4}
{"isomer": "CS(=O)(=O)c1cccnc1-c1ccccc1", "delta_h_relative_to_the_lowest_isomer_listed_kj_per_mol": 84.6}
{"isomer": "CS(=O)(=O)c1ccncc1-c1ccccc1", "delta_h_relative_to_the_lowest_isomer_listed_kj_per_mol": 88.1}

C13H17OP (±1 kJ/mol)

{"isomer": "CP(C)/C=C\\[C@@H](C=O)Cc1ccccc1", "delta_h_relative_to_the_lowest_isomer_listed_kj_per_mol": 0.0}
{"isomer": "CP(C)/C=C/[C@@H](C=O)Cc1ccccc1", "delta_h_relative_to_the_lowest_isomer_listed_kj_per_mol": 3.2}